# Isomers, computed (gas phase, 298.15 K, ±0.2 kcal/mol)

## C10H15NO

isomer	enthalpy above the lowest of these (kcal/mol)
C#C[C@H]1CC[C@H](NC(C)=O)CC1	0.2
C#C[C@H]1CC[C@@H](NC(C)=O)CC1	0.0

## C11H17ClO4S

isomer	enthalpy above the lowest of these (kcal/mol)
COC(=O)[C@@H]1[C@@H]2[C@@H](CCO)OCS[C@@H]2C[C@@H]1Cl	3.6
COC(=O)[C@@H]1[C@@H]2[C@H](CCO)OCS[C@@H]2C[C@@H]1Cl	3.1
COC(=O)[C@@H]1[C@@H]2[C@H](CCO)OCS[C@H]2C[C@H]1Cl	1.8
COC(=O)[C@@H]1[C@H]2[C@@H](CCO)OCS[C@@H]2C[C@H]1Cl	0.0